## Bond strengths (calculated, gas phase, 298.15 K, ±2 kJ/mol)

### O=C(O)c1cccc(C=CC(F)F)c1

bond	radicals formed	bond dissociation enthalpy (kJ/mol)
C-O	O=[C]c1cccc(C=CC(F)F)c1 + [OH]	459.8
C-C	O=[C]O + FC(F)C=Cc1c[c]ccc1	446.4
C-C	O=C(O)c1c[c]ccc1 + [CH]=CC(F)F	491.9
C-C	[CH]=Cc1cccc(C(=O)O)c1 + F[CH]F	439.1
C-F	O=C(O)c1cccc(C=C[CH]F)c1 + [F]	422.4
O-H	[O]C(=O)c1cccc(C=CC(F)F)c1 + [H]	460.1
C-H	O=C(O)c1[c]ccc(C=CC(F)F)c1 + [H]	478.3
C-H	O=C(O)c1c[c]cc(C=CC(F)F)c1 + [H]	473.8
C-H	O=C(O)c1cc[c]c(C=CC(F)F)c1 + [H]	470.8
C-H	O=C(O)c1cccc([C]=CC(F)F)c1 + [H]	439.5
C-H	O=C(O)c1cccc(C=[C]C(F)F)c1 + [H]	469.8
C-H	O=C(O)c1cccc(C=C[C](F)F)c1 + [H]	358.7
C-H	O=C(O)c1[c]c(C=CC(F)F)ccc1 + [H]	475.2

### CCC(COC)c1cc(NC)cc2c1CC2

bond	radicals formed	bond dissociation enthalpy (kJ/mol)
C-C	[CH3] + [CH2]C(COC)c1cc(NC)cc2c1CC2	375.5
C-C	[CH2]C + CNc1cc([CH]COC)c2c(c1)CC2	322.2
C-C	CC[CH]c1cc(NC)cc2c1CC2 + [CH2]OC	310.5
C-O	[CH2]C(CC)c1cc(NC)cc2c1CC2 + C[O]	359.4
C-O	CCC(C[O])c1cc(NC)cc2c1CC2 + [CH3]	346.7
C-C	CC[CH]COC + CNc1c[c]c2c(c1)CC2	431.2
C-N	CCC(COC)c1c[c]cc2c1CC2 + C[NH]	413.6
C-N	CCC(COC)c1cc([NH])cc2c1CC2 + [CH3]	292.0
C-H	[CH2]CC(COC)c1cc(NC)cc2c1CC2 + [H]	424.2
C-H	C[CH]C(COC)c1cc(NC)cc2c1CC2 + [H]	412.8
C-H	CC[C](COC)c1cc(NC)cc2c1CC2 + [H]	368.6
C-H	CCC([CH]OC)c1cc(NC)cc2c1CC2 + [H]	397.6
C-H	[CH2]OCC(CC)c1cc(NC)cc2c1CC2 + [H]	399.6
C-H	CCC(COC)c1[c]c(NC)cc2c1CC2 + [H]	466.5
N-H	CCC(COC)c1cc([N]C)cc2c1CC2 + [H]	360.4
C-H	[CH2]Nc1cc2c(c(C(CC)COC)c1)CC2 + [H]	381.2
C-H	CCC(COC)c1cc(NC)[c]c2c1CC2 + [H]	470.8
C-H	CCC(COC)c1cc(NC)cc2c1[CH]C2 + [H]	382.0
C-H	CCC(COC)c1cc(NC)cc2c1C[CH]2 + [H]	385.5

### CN(C)c1nc(Br)cs1

bond	radicals formed	bond dissociation enthalpy (kJ/mol)
C-N	[CH3] + C[N]c1nc(Br)cs1	291.5
C-N	C[N]C + Brc1cs[c]n1	423.9
C-Br	CN(C)c1n[c]cs1 + [Br]	344.0
C-H	[CH2]N(C)c1nc(Br)cs1 + [H]	382.1
C-H	CN(C)c1nc(Br)[c]s1 + [H]	502.3

### FC(F)(F)C1=CC1

bond	radicals formed	bond dissociation enthalpy (kJ/mol)
C-F	[F] + F[C](F)C1=CC1	470.8
C-C	F[C](F)F + [C]1=CC1	440.2
C-H	FC(F)(F)C1=[C]C1 + [H]	468.1
C-H	FC(F)(F)C1=C[CH]1 + [H]	425.1

### CC#CCSSCc1ccc([N+](=O)[O-])cc1

bond	radicals formed	bond dissociation enthalpy (kJ/mol)
C-C	[CH3] + [C]#CCSSCc1ccc([N+](=O)[O-])cc1	530.1
C-C	[C]#CC + [CH2]SSCc1ccc([N+](=O)[O-])cc1	496.8
C-S	[CH2]C#CC + O=[N+]([O-])c1ccc(CS[S])cc1	203.6
S-S	CC#CC[S] + O=[N+]([O-])c1ccc(C[S])cc1	291.2
C-S	CC#CCS[S] + [CH2]c1ccc([N+](=O)[O-])cc1	201.7
C-C	[CH2]SSCC#CC + O=[N+]([O-])c1cc[c]cc1	419.4
C-H	[CH2]C#CCSSCc1ccc([N+](=O)[O-])cc1 + [H]	379.5
C-H	CC#C[CH]SSCc1ccc([N+](=O)[O-])cc1 + [H]	349.6
C-H	CC#CCSS[CH]c1ccc([N+](=O)[O-])cc1 + [H]	359.6
C-H	CC#CCSSCc1[c]cc([N+](=O)[O-])cc1 + [H]	475.8
C-H	CC#CCSSCc1c[c]c([N+](=O)[O-])cc1 + [H]	483.4
C-N	CC#CCSSCc1cc[c]cc1 + O=[N+][O-]	309.2

### C=CC=CC=CC#CC

bond	radicals formed	bond dissociation enthalpy (kJ/mol)
C-C	[CH]=C + [CH]=CC=CC#CC	492.5
C-C	[CH]=CC=C + [CH]=CC#CC	507.5
C-C	[CH]=CC=CC=C + [C]#CC	585.0
C-C	[C]#CC=CC=CC=C + [CH3]	497.6
C-H	[CH]=CC=CC=CC#CC + [H]	468.0
C-H	C=[C]C=CC=CC#CC + [H]	393.5
C-H	C=C[C]=CC=CC#CC + [H]	434.3
C-H	C=CC=[C]C=CC#CC + [H]	418.0
C-H	C=CC=C[C]=CC#CC + [H]	417.9
C-H	C=CC=CC=[C]C#CC + [H]	425.9
C-H	[CH2]C#CC=CC=CC=C + [H]	356.0